## Enthalpies of isomers, calculated (gas phase, 298.15 K, ±0.2 kcal/mol)

### C8H12O4S2

isomer: enthalpy above the lowest of these (kcal/mol)
C=C[C@@H](S/C=C\S(C)(=O)=O)C(=O)OC: 0.7
C=C[C@@H](S/C=C/S(C)(=O)=O)C(=O)OC: 0.0

### C5H8O3S

C[S@@](=O)/C=C\OCC=O: 3.5
C[S@@](=O)/C=C/OCC=O: 0.0

### C9H21NSi

C[Si](C)(C)[C@@H]1CCCC[C@@H]1N: 1.1
C[Si](C)(C)[C@@H]1CCCC[C@H]1N: 0.0

### C6H4N2O2

N#C[C@@H]1C[C@H](C#N)C(=O)O1: 1.0
N#C[C@@H]1C[C@@H](C#N)C(=O)O1: 0.0